Calculated enthalpies of homolysis (isolated molecules, 298.15 K, from a machine-learned potential, ±1.8 kJ/mol)

C=CC(=N)CCCl:

bond	radicals formed	enthalpy of homolysis (kJ/mol)
C-C	[CH2]C(=N)C=C + [CH2]Cl	338.7
C-Cl	[CH2]CC(=N)C=C + chlorine atom, [Cl]	358.0
C-C	C=C[C]=N + [CH2]CCl	370.4
C-H	C=CC(=N)[CH]CCl + hydrogen atom, [H]	384.6
N-H	C=CC(=[N])CCCl + hydrogen atom, [H]	385.8
C-H	C=CC(=N)C[CH]Cl + hydrogen atom, [H]	411.7
C-C	vinyl radical, [CH]=C + N=[C]CCCl	429.1
C-H	C=[C]C(=N)CCCl + hydrogen atom, [H]	442.5
C-H	[CH]=CC(=N)CCCl + hydrogen atom, [H]	466.8

CC(=O)c1nnco1:

bond	radicals formed	enthalpy of homolysis (kJ/mol)
C-C	methyl radical, [CH3] + O=[C]c1nnco1	378.0
C-H	[CH2]C(=O)c1nnco1 + hydrogen atom, [H]	400.6
C-C	acetyl radical, C[C]=O + [c]1nnco1	437.3
C-H	CC(=O)c1nn[c]o1 + hydrogen atom, [H]	508.6

CCCC(N)COC:

bond	radicals formed	enthalpy of homolysis (kJ/mol)
C-C	CCC[CH]N + [CH2]OC	337.4
C-C	[CH2]CC + COC[CH]N	343.9
C-O	CCCC(N)C[O] + methyl radical, [CH3]	349.9
C-O	[CH2]C(N)CCC + methoxy radical, C[O]	363.9
C-N	CCC[CH]COC + amino radical, [NH2]	365.5
C-C	ethyl radical, [CH2]C + [CH2]C(N)COC	369.7
C-C	methyl radical, [CH3] + [CH2]CC(N)COC	371.6
C-H	CCC[C](N)COC + hydrogen atom, [H]	381.7
C-H	CCCC(N)[CH]OC + hydrogen atom, [H]	400.3
C-H	[CH2]OCC(N)CCC + hydrogen atom, [H]	402.7
C-H	C[CH]CC(N)COC + hydrogen atom, [H]	409.4
C-H	CC[CH]C(N)COC + hydrogen atom, [H]	415.9
N-H	CCCC([NH])COC + hydrogen atom, [H]	419.2
C-H	[CH2]CCC(N)COC + hydrogen atom, [H]	424.1

CN(C)CCCS:

bond	radicals formed	enthalpy of homolysis (kJ/mol)
C-S	[CH2]CCN(C)C + sulfanyl radical, [SH]	316.8
C-N	methyl radical, [CH3] + C[N]CCCS	328.0
C-N	C[N]C + [CH2]CCS	335.4
C-C	[CH2]N(C)C + [CH2]CS	339.4
C-C	[CH2]CN(C)C + [CH2]S	351.5
S-H	CN(C)CCC[S] + hydrogen atom, [H]	354.1
C-H	CN(C)[CH]CCS + hydrogen atom, [H]	386.9
C-H	[CH2]N(C)CCCS + hydrogen atom, [H]	387.8
C-H	CN(C)CC[CH]S + hydrogen atom, [H]	391.9
C-H	CN(C)C[CH]CS + hydrogen atom, [H]	409.5

O=CCCC(=O)O:

bond	radicals formed	enthalpy of homolysis (kJ/mol)
C-C	[CH2]C=O + [CH2]C(=O)O	335.7
C-C	formyl radical, [CH]=O + [CH2]CC(=O)O	353.6
C-H	O=[C]CCC(=O)O + hydrogen atom, [H]	377.7
C-H	O=C[CH]CC(=O)O + hydrogen atom, [H]	385.9
C-C	[CH2]CC=O + O=[C]O	391.6
C-H	O=CC[CH]C(=O)O + hydrogen atom, [H]	399.5
C-O	O=[C]CCC=O + hydroxyl radical, [OH]	461.1
O-H	[O]C(=O)CCC=O + hydrogen atom, [H]	462.5

NC(=S)CC1CO1:

bond	radicals formed	enthalpy of homolysis (kJ/mol)
C-C	N[C]=S + [CH2]C1CO1	353.9
C-C	[CH2]C(N)=S + [CH]1CO1	370.2
C-H	NC(=S)[CH]C1CO1 + hydrogen atom, [H]	372.0
N-H	[NH]C(=S)CC1CO1 + hydrogen atom, [H]	410.0
C-N	amino radical, [NH2] + S=[C]CC1CO1	419.8
C-H	NC(=S)C[C]1CO1 + hydrogen atom, [H]	429.7
C-H	NC(=S)CC1[CH]O1 + hydrogen atom, [H]	437.1

COC1CN(O)CCO1:

bond	radicals formed	enthalpy of homolysis (kJ/mol)
N-O	COC1C[N]CCO1 + hydroxyl radical, [OH]	261.7
O-H	COC1CN([O])CCO1 + hydrogen atom, [H]	314.0
C-O	methyl radical, [CH3] + [O]C1CN(O)CCO1	342.4
C-O	methoxy radical, C[O] + ON1C[CH]OCC1	375.8
C-H	CO[C]1CN(O)CCO1 + hydrogen atom, [H]	399.7
C-H	COC1[CH]N(O)CCO1 + hydrogen atom, [H]	399.8
C-H	COC1CN(O)[CH]CO1 + hydrogen atom, [H]	401.7
C-H	[CH2]OC1CN(O)CCO1 + hydrogen atom, [H]	406.3
C-H	COC1CN(O)C[CH]O1 + hydrogen atom, [H]	407.2